# Vibrations (computed, gas phase, harmonic)

## COC(=O)c1cccc(C(=O)OCC=O)c1, C11H10O5

Harmonic vibrations (cm^-1): 23, 38, 55, 82, 100, 105, 143, 156, 170, 198, 214, 287, 321, 338, 358, 362, 428, 446, 476, 530, 660, 685, 690, 736, 744, 780, 802, 839, 847, 876, 900, 953, 977, 1012, 1018, 1019, 1060, 1108, 1111, 1137, 1178, 1181, 1186, 1226, 1274, 1302, 1328, 1347, 1351, 1397, 1408, 1458, 1462, 1480, 1496, 1508, 1524, 1641, 1652, 1780, 1787, 1806, 2936, 3062, 3067, 3120, 3150, 3182, 3198, 3211, 3218, 3246
Zero-point energy: 514 kJ/mol
Entropy at 298.15 K (vibrations below 60 cm^-1 counted as 60): 519.1 J/(mol K)
Rotational constants (GHz): 0.865, 0.294, 0.234

## COC(=O)c1cccc(C(=O)OCCl)c1, C10H9ClO4

Harmonic vibrations (cm^-1): 25, 39, 52, 75, 104, 108, 156, 168, 193, 213, 277, 328, 350, 366, 418, 434, 474, 482, 536, 664, 685, 723, 736, 762, 798, 806, 843, 873, 964, 971, 1006, 1016, 1018, 1028, 1048, 1110, 1122, 1151, 1186, 1186, 1226, 1266, 1299, 1315, 1344, 1348, 1380, 1468, 1480, 1486, 1497, 1508, 1522, 1637, 1655, 1781, 1801, 3068, 3126, 3151, 3184, 3199, 3208, 3215, 3225, 3231
Zero-point energy: 467 kJ/mol
Entropy at 298.15 K (vibrations below 60 cm^-1 counted as 60): 505.5 J/(mol K)
Rotational constants (GHz): 1.197, 0.224, 0.196

## COC(=O)c1cccc(C(=O)OCF)c1, C10H9FO4

Harmonic vibrations (cm^-1): 32, 43, 61, 84, 104, 110, 157, 175, 192, 215, 317, 330, 355, 361, 425, 435, 472, 522, 581, 666, 686, 728, 744, 798, 809, 847, 889, 956, 978, 1010, 1018, 1019, 1046, 1082, 1108, 1127, 1162, 1181, 1186, 1196, 1226, 1267, 1320, 1327, 1346, 1350, 1461, 1464, 1480, 1496, 1508, 1520, 1524, 1640, 1652, 1782, 1803, 3068, 3107, 3151, 3183, 3183, 3198, 3211, 3218, 3243
Zero-point energy: 472 kJ/mol
Entropy at 298.15 K (vibrations below 60 cm^-1 counted as 60): 498.4 J/(mol K)
Rotational constants (GHz): 0.950, 0.328, 0.250